Reaction enthalpies from bond strengths, computed (gas phase, 298.15 K, bond dissociation enthalpies in kcal/mol, from a machine-learned potential, ±0.5 kcal/mol)

C=CNC(C=C)C=C + hydrogen chloride, Cl -> C=CNC(Cl)(C=C)C=C + hydrogen, [H][H]; broken C-H in C=CNC(C=C)C=C 71.8, Cl-H in hydrogen chloride, Cl 103.0; formed C-Cl in C=CNC(Cl)(C=C)C=C 59.0, H-H in hydrogen, [H][H] 104.1; ΔH 174.8 - 163.1 = 11.7 kcal/mol

ethylene, C=C + ammonia, N -> C=CN + hydrogen, [H][H]; broken C-H in ethylene, C=C 110.5, N-H in ammonia, N 107.2; formed C-N in C=CN 102.1, H-H in hydrogen, [H][H] 104.1; ΔH 217.7 - 206.2 = 11.5 kcal/mol

NC(=O)c1cccc(S(N)(=O)=O)c1 + hydrogen, [H][H] -> NS(=O)(=O)c1ccccc1 + formamide, NC=O; broken C-C in NC(=O)c1cccc(S(N)(=O)=O)c1 100.9, H-H in hydrogen, [H][H] 104.1; formed C-H in NS(=O)(=O)c1ccccc1 113.2, C-H in formamide, NC=O 93.8; ΔH 205.0 - 207.0 = -2.0 kcal/mol

O=[N+]([O-])COCc1ccco1 + hydrogen chloride, Cl -> O=[N+]([O-])COC(Cl)c1ccco1 + hydrogen, [H][H]; broken C-H in O=[N+]([O-])COCc1ccco1 87.0, Cl-H in hydrogen chloride, Cl 103.0; formed C-Cl in O=[N+]([O-])COC(Cl)c1ccco1 70.4, H-H in hydrogen, [H][H] 104.1; ΔH 190.0 - 174.5 = 15.5 kcal/mol